# Acidities (computed, isolated molecules, 298.15 K, ±0.6 kcal/mol)

## NS(=O)(=O)C1(C=NO)CCCCCCO1

ion formed: atom; deprotonation enthalpy (kcal/mol)
[NH-]S(=O)(=O)C1(C=NO)CCCCCCO1: N; 340.9
NS(=O)(=O)C1(C=N[O-])CCCCCCO1: O; 344.1

## CC(=O)Oc1c(F)cccc1CN

[CH2-]C(=O)Oc1c(F)cccc1CN: C; 357.2
CC(=O)Oc1c(F)cccc1C[NH-]: N; 380.3

## CC(=O)OCCCCC(N)=O

[CH2-]C(=O)OCCCCC(N)=O: C; 356.4
CC(=O)OCCCCC([NH-])=O: N; 358.5
CC(=O)OCCC[CH-]C(N)=O: C; 372.2

## O=C(O)C1CCCc2ccncc21

O=C([O-])C1CCCc2ccncc21: O; 336.8
O=C(O)[C-]1CCCc2ccncc21: C; 348.3

## CN(C)C=C(O)CP(C)C

CN(C)C=C([O-])CP(C)C: O; 353.7

## CP(C)C1C(=O)NC(=O)C1c1ccc(N)cc1

CP(C)C1C(=O)[N-]C(=O)C1c1ccc(N)cc1: N; 338.1
CP(C)C1C(=O)NC(=O)[C-]1c1ccc(N)cc1: C; 342.1
CP(C)[C-]1C(=O)NC(=O)C1c1ccc(N)cc1: C; 346.1
CP(C)C1C(=O)NC(=O)C1c1ccc([NH-])cc1: N; 358.0